Bond strengths (calculated, gas phase, 298.15 K, from a machine-learned potential, ±0.03 eV):

CCc1cccc2cc([N+](=O)[O-])[nH]c12

bond	radicals formed	bond dissociation enthalpy (eV)
C-C	[CH3] + [CH2]c1cccc2cc([N+](=O)[O-])[nH]c12	3.332
C-C	[CH2]C + O=[N+]([O-])c1cc2ccc[c]c2[nH]1	4.533
C-H	[CH2]Cc1cccc2cc([N+](=O)[O-])[nH]c12 + [H]	4.380
C-H	C[CH]c1cccc2cc([N+](=O)[O-])[nH]c12 + [H]	3.757
C-H	CCc1[c]ccc2cc([N+](=O)[O-])[nH]c12 + [H]	4.896
C-H	CCc1c[c]cc2cc([N+](=O)[O-])[nH]c12 + [H]	4.909
C-H	CCc1cc[c]c2cc([N+](=O)[O-])[nH]c12 + [H]	4.941
C-H	CCc1cccc2[c]c([N+](=O)[O-])[nH]c12 + [H]	5.283
N-H	CCc1cccc2c1[N]C([N+](=O)[O-])=C2 + [H]	4.061
C-N	CCc1cccc2c[c][nH]c12 + O=[N+][O-]	3.462

CN(C)c1cc2cccc(-c3ccccc3)c2[nH]1

bond	radicals formed	bond dissociation enthalpy (eV)
C-N	[CH3] + C[N]c1cc2cccc(-c3ccccc3)c2[nH]1	2.695
C-N	C[N]C + [c]1cc2cccc(-c3ccccc3)c2[nH]1	4.450
C-C	CN(C)c1cc2ccc[c]c2[nH]1 + [c]1ccccc1	5.187
C-H	[CH2]N(C)c1cc2cccc(-c3ccccc3)c2[nH]1 + [H]	3.942
C-H	CN(C)c1[c]c2cccc(-c3ccccc3)c2[nH]1 + [H]	5.193
C-H	CN(C)c1cc2[c]ccc(-c3ccccc3)c2[nH]1 + [H]	4.907
C-H	CN(C)c1cc2c[c]cc(-c3ccccc3)c2[nH]1 + [H]	4.894
C-H	CN(C)c1cc2cc[c]c(-c3ccccc3)c2[nH]1 + [H]	4.910
C-H	CN(C)c1cc2cccc(-c3[c]cccc3)c2[nH]1 + [H]	4.827
C-H	CN(C)c1cc2cccc(-c3c[c]ccc3)c2[nH]1 + [H]	4.863
C-H	CN(C)c1cc2cccc(-c3cc[c]cc3)c2[nH]1 + [H]	4.887
N-H	CN(C)C1=Cc2cccc(-c3ccccc3)c2[N]1 + [H]	3.575

CN(C)c1cc2cccc(CN)c2[nH]1

bond	radicals formed	bond dissociation enthalpy (eV)
C-N	[CH3] + C[N]c1cc2cccc(CN)c2[nH]1	2.723
C-N	C[N]C + NCc1cccc2c[c][nH]c12	4.446
C-C	CN(C)c1cc2ccc[c]c2[nH]1 + [CH2]N	4.329
C-N	[CH2]c1cccc2cc(N(C)C)[nH]c12 + [NH2]	3.290
C-H	[CH2]N(C)c1cc2cccc(CN)c2[nH]1 + [H]	3.941
C-H	CN(C)c1[c]c2cccc(CN)c2[nH]1 + [H]	5.192
C-H	CN(C)c1cc2[c]ccc(CN)c2[nH]1 + [H]	4.898
C-H	CN(C)c1cc2c[c]cc(CN)c2[nH]1 + [H]	4.890
C-H	CN(C)c1cc2cc[c]c(CN)c2[nH]1 + [H]	4.900
C-H	CN(C)c1cc2cccc([CH]N)c2[nH]1 + [H]	3.651
N-H	CN(C)c1cc2cccc(C[NH])c2[nH]1 + [H]	4.407
N-H	CN(C)C1=Cc2cccc(CN)c2[N]1 + [H]	3.609

CN(C)c1cc2cccc(CO)c2[nH]1

bond	radicals formed	bond dissociation enthalpy (eV)
C-N	[CH3] + C[N]c1cc2cccc(CO)c2[nH]1	2.732
C-N	C[N]C + OCc1cccc2c[c][nH]c12	4.460
C-C	CN(C)c1cc2ccc[c]c2[nH]1 + [CH2]O	4.473
C-O	[CH2]c1cccc2cc(N(C)C)[nH]c12 + [OH]	3.619
C-H	[CH2]N(C)c1cc2cccc(CO)c2[nH]1 + [H]	3.949
C-H	CN(C)c1[c]c2cccc(CO)c2[nH]1 + [H]	5.198
C-H	CN(C)c1cc2[c]ccc(CO)c2[nH]1 + [H]	4.901
C-H	CN(C)c1cc2c[c]cc(CO)c2[nH]1 + [H]	4.894
C-H	CN(C)c1cc2cc[c]c(CO)c2[nH]1 + [H]	4.906
C-H	CN(C)c1cc2cccc([CH]O)c2[nH]1 + [H]	3.655
O-H	CN(C)c1cc2cccc(C[O])c2[nH]1 + [H]	4.556
N-H	CN(C)C1=Cc2cccc(CO)c2[N]1 + [H]	3.530

CN(C)c1cc2cccc(N(C)C)c2[nH]1

bond	radicals formed	bond dissociation enthalpy (eV)
C-N	[CH3] + C[N]c1cc2cccc(N(C)C)c2[nH]1	2.696
C-N	C[N]C + CN(C)c1cccc2c[c][nH]c12	4.449
C-N	CN(C)c1cc2ccc[c]c2[nH]1 + C[N]C	4.133
C-N	C[N]c1cccc2cc(N(C)C)[nH]c12 + [CH3]	2.816
C-H	[CH2]N(C)c1cc2cccc(N(C)C)c2[nH]1 + [H]	3.941
C-H	CN(C)c1[c]c2cccc(N(C)C)c2[nH]1 + [H]	5.194
C-H	CN(C)c1cc2[c]ccc(N(C)C)c2[nH]1 + [H]	4.920
C-H	CN(C)c1cc2c[c]cc(N(C)C)c2[nH]1 + [H]	4.875
C-H	CN(C)c1cc2cc[c]c(N(C)C)c2[nH]1 + [H]	4.890
C-H	[CH2]N(C)c1cccc2cc(N(C)C)[nH]c12 + [H]	3.978
N-H	CN(C)C1=Cc2cccc(N(C)C)c2[N]1 + [H]	3.560

CN(C)c1cc2cccc(O)c2[nH]1

bond	radicals formed	bond dissociation enthalpy (eV)
C-N	[CH3] + C[N]c1cc2cccc(O)c2[nH]1	2.713
C-N	C[N]C + Oc1cccc2c[c][nH]c12	4.447
C-O	CN(C)c1cc2ccc[c]c2[nH]1 + [OH]	4.851
C-H	[CH2]N(C)c1cc2cccc(O)c2[nH]1 + [H]	3.946
C-H	CN(C)c1[c]c2cccc(O)c2[nH]1 + [H]	5.205
C-H	CN(C)c1cc2[c]ccc(O)c2[nH]1 + [H]	4.939
C-H	CN(C)c1cc2c[c]cc(O)c2[nH]1 + [H]	4.893
C-H	CN(C)c1cc2cc[c]c(O)c2[nH]1 + [H]	4.934
O-H	CN(C)c1cc2cccc([O])c2[nH]1 + [H]	3.461
N-H	CN(C)C1=Cc2cccc(O)c2[N]1 + [H]	3.423

CN(C)c1cc2ccccc2[nH]1

bond	radicals formed	bond dissociation enthalpy (eV)
C-N	[CH3] + C[N]c1cc2ccccc2[nH]1	2.677
C-N	C[N]C + [c]1cc2ccccc2[nH]1	4.444
C-H	[CH2]N(C)c1cc2ccccc2[nH]1 + [H]	4.034
C-H	CN(C)c1[c]c2ccccc2[nH]1 + [H]	5.199
C-H	CN(C)c1cc2[c]cccc2[nH]1 + [H]	4.896
C-H	CN(C)c1cc2c[c]ccc2[nH]1 + [H]	4.893
C-H	CN(C)c1cc2cc[c]cc2[nH]1 + [H]	4.898
C-H	CN(C)c1cc2ccc[c]c2[nH]1 + [H]	4.913
N-H	CN(C)C1=Cc2ccccc2[N]1 + [H]	3.534

CN(C)c1cccc2cc(Br)[nH]c12

bond	radicals formed	bond dissociation enthalpy (eV)
C-N	[CH3] + C[N]c1cccc2cc(Br)[nH]c12	2.827
C-N	C[N]C + Brc1cc2ccc[c]c2[nH]1	4.149
C-Br	CN(C)c1cccc2c[c][nH]c12 + [Br]	3.761
C-H	[CH2]N(C)c1cccc2cc(Br)[nH]c12 + [H]	3.933
C-H	CN(C)c1[c]ccc2cc(Br)[nH]c12 + [H]	4.894
C-H	CN(C)c1c[c]cc2cc(Br)[nH]c12 + [H]	4.885
C-H	CN(C)c1cc[c]c2cc(Br)[nH]c12 + [H]	4.938
C-H	CN(C)c1cccc2[c]c(Br)[nH]c12 + [H]	5.241
N-H	CN(C)c1cccc2c1[N]C(Br)=C2 + [H]	3.719